**Computed reaction enthalpies from bond strengths (isolated molecules, 298.15 K, bond dissociation enthalpies in kJ/mol, machine-learned potential, ±2 kJ/mol)**

NCC1CCOC1 + Br (hydrogen bromide) → NCC1COCC1Br + [H][H] (hydrogen)
Broken: C-H in NCC1CCOC1 413, Br-H in Br (hydrogen bromide) 365
Formed: C-Br in NCC1COCC1Br 293, H-H in [H][H] (hydrogen) 435
ΔH = 778 - 728 = 50 kJ/mol

CN(C)CC#CCO + Cl (hydrogen chloride) → CN(C)CCl + C#CCO (hydroxymethylacetylene)
Broken: C-C in CN(C)CC#CCO 485, Cl-H in Cl (hydrogen chloride) 431
Formed: C-Cl in CN(C)CCl 343, C-H in C#CCO (hydroxymethylacetylene) 558
ΔH = 916 - 901 = 15 kJ/mol